Calculated isomers (gas phase, 298.15 K)

C10H10O5 (±0.2 kcal/mol)

isomer: ΔH relative to the lowest isomer listed (kcal/mol)
COC(=O)C(=O)/C=C/[C@@H](O)c1ccco1: 0.0
COC(=O)C(=O)/C=C\[C@@H](O)c1ccco1: 0.8

C17H31N2OP (±0.3 kcal/mol)

C=C(N1CCCN[C@@H]1C(=O)C[C@H]1CC[C@@H](C)CC1)P(C)C: 0.0
C=C(N1CCCN[C@@H]1C(=O)C[C@H]1CC[C@H](C)CC1)P(C)C: 3.3

C12H11N7O2S (±0.9 kcal/mol)

N#C/C(Cc1cccc(C(=O)Nc2nnsn2)c1)=N/OCN: 0.0
O=C(Nc1cn[nH]n1)[C@@H]1C[N@@]1COc1ccc2nnsc2c1: 4.1
Nc1cnsc1NC(=O)C#Cc1nccc([C@@H](N)/C=N/O)n1: 26.1

C12H13NO3 (±0.3 kcal/mol)

O=[N+]([O-])c1ccc([C@@H]2CC[C@H]2[C@@H]2CO2)cc1: 0.0
O=[N+]([O-])c1ccc([C@@H]2CC[C@H]2[C@H]2CO2)cc1: 0.1
O=[N+]([O-])c1ccc([C@@H]2CC[C@@H]2[C@@H]2CO2)cc1: 1.2
O=[N+]([O-])c1ccc([C@@H]2CC[C@@H]2[C@H]2CO2)cc1: 1.9

C5H6ClN3O2S (±0.5 kcal/mol)

Nc1cncc(Cl)c1S(N)(=O)=O: 0.0
CNc1nnsc1C(=O)OCCl: 10.8
COC(=O)Sc1nn(C)nc1Cl: 16.7

C5H10O2SSi (±0.19 kcal/mol)

C[S@@](=O)CC(=O)/C=C\[SiH3]: 0.0
C[S@@](=O)CC(=O)/C=C/[SiH3]: 0.3